Electron affinities of radicals, calculated (gas phase, 298.15 K, ±0.6 kcal/mol)

radical,anion,electron affinity (kcal/mol)
O=C([N]CC1CC1)c1cccc(CO)c1,O=C([N-]CC1CC1)c1cccc(CO)c1,70.5
[O]Cc1cccc(C(=O)NCC2CC2)c1,O=C(NCC1CC1)c1cccc(C[O-])c1,56.9
O=C([N]CC1CC1)c1cccc(Cl)c1,O=C([N-]CC1CC1)c1cccc(Cl)c1,73.2
O=C([N]CC1CC1)c1cccc(O)c1,O=C([N-]CC1CC1)c1cccc(O)c1,68.8
[O]c1cccc(C(=O)NCC2CC2)c1,O=C(NCC1CC1)c1cccc([O-])c1,59.4
O=C([N]CC1CC1)c1cccc(S)c1,O=C([N-]CC1CC1)c1cccc(S)c1,71.0
O=C(NCC1CC1)c1cccc([S])c1,O=C(NCC1CC1)c1cccc([S-])c1,60.5
O=C([N]CCO)c1cccc(-c2ccccc2)c1,O=C([N-]CCO)c1cccc(-c2ccccc2)c1,76.8
[O]CCNC(=O)c1cccc(-c2ccccc2)c1,O=C(NCC[O-])c1cccc(-c2ccccc2)c1,62.2
O=C([N]CCO)c1cccc(Br)c1,O=C([N-]CCO)c1cccc(Br)c1,80.2